**Torsional energies (calculated, isolated molecules, the rest relaxed at each angle, atoms numbered as in the SMILES, hydrogens last, from a machine-learned potential, ±0.1 kcal/mol)**

**CC(=O)/C=C(/O)C#N**

| C1-C2-C4-C5 angle (degrees) | energy (kcal/mol) |
| --- | --- |
| 0 | 0.2 |
| 30 | 1.0 |
| 60 | 3.1 |
| 90 | 5.0 |
| 120 | 3.3 |
| 150 | 0.8 |
| 180 | 0.0 |
| 210 | 0.8 |
| 240 | 3.3 |
| 270 | 5.0 |
| 300 | 3.1 |
| 330 | 1.0 |

**C=Cc1ccncc1**

| C1-C2-C3-C4 angle (degrees) | energy (kcal/mol) |
| --- | --- |
| 0 | 0.0 |
| 30 | 0.3 |
| 60 | 2.0 |
| 90 | 3.5 |
| 120 | 2.0 |
| 150 | 0.3 |
| 180 | 0.0 |
| 210 | 0.3 |
| 240 | 2.0 |
| 270 | 3.5 |
| 300 | 2.0 |
| 330 | 0.3 |